Distorted molecules, computed positions (bohr) and forces (hartree/bohr, ±0.00018). Atoms in the order of the SMILES, hydrogens last

CC#C/C=C/C=C/C=C\Cc1ccccc1

Energy above the relaxed shape: 0.0251 hartree

32
positions, forces
C 9.312 -7.551 7.636 -0.0002 0.0003 0.0001
C 8.074 -5.248 6.764 0.0004 -0.0006 0.0002
C 7.040 -3.343 6.035 -0.0003 0.0006 -0.0001
C 5.891 -1.066 5.199 -0.0001 -0.0007 -0.0001
C 3.614 -0.960 4.056 -0.0003 -0.0005 -0.0001
C 2.486 1.367 3.202 0.0009 0.0006 0.0002
C 0.229 1.495 2.024 -0.0009 -0.0004 -0.0002
C -0.870 3.847 1.165 -0.0001 0.0002 0.0001
C -3.076 4.122 -0.066 0.0004 -0.0008 0.0002
C -4.844 2.048 -0.841 0.0001 0.0001 -0.0001
C -4.910 1.715 -3.678 -0.0007 0.0001 0.0010
C -7.171 1.889 -5.015 0.0068 -0.0018 -0.0050
C -7.219 1.557 -7.624 0.0213 -0.0086 -0.0430
C -5.003 1.018 -9.170 0.0035 0.0275 0.2177
C -2.729 0.875 -7.608 -0.0228 -0.0020 -0.0421
C -2.687 1.214 -5.006 -0.0064 0.0001 -0.0058
H 7.940 -8.860 8.432 0.0000 -0.0001 0.0000
H 10.707 -7.121 9.084 0.0000 0.0000 0.0000
H 10.272 -8.497 6.081 0.0000 0.0000 -0.0001
H 6.935 0.669 5.505 0.0002 0.0004 0.0001
H 2.567 -2.695 3.748 0.0004 0.0004 0.0000
H 3.542 3.098 3.529 -0.0003 -0.0004 0.0000
H -0.800 -0.249 1.703 0.0003 0.0003 0.0000
H 0.225 5.534 1.559 -0.0001 0.0000 -0.0001
H -3.631 6.009 -0.629 -0.0002 0.0006 -0.0002
H -4.307 0.266 0.044 -0.0001 0.0001 -0.0001
H -6.747 2.490 -0.180 0.0000 0.0000 0.0000
H -8.908 2.281 -4.007 0.0000 -0.0002 -0.0014
H -8.990 1.699 -8.633 -0.0037 0.0009 0.0030
H -5.030 0.791 -10.953 -0.0021 -0.0160 -0.1256
H -0.992 0.479 -8.608 0.0039 -0.0001 0.0029
H -0.916 1.099 -3.988 0.0001 -0.0001 -0.0013

Bond to hydrogen, length, relaxed length, force on H away from its neighbour:
C1–H17 2.057 2.057 0.0001
C1–H18 2.056 2.056 0.0000
C1–H19 2.058 2.058 0.0001
C4–H20 2.048 2.048 0.0005
C5–H21 2.050 2.050 -0.0005
C6–H22 2.054 2.054 -0.0005
C7–H23 2.050 2.050 -0.0004
C8–H24 2.049 2.049 -0.0001
C9–H25 2.046 2.046 0.0007
C10–H26 2.061 2.061 -0.0002
C10–H27 2.062 2.062 0.0000
C12–H28 2.046 2.046 -0.0007
C13–H29 2.043 2.043 0.0018
C14–H30 1.798 2.043 0.1266
C15–H31 2.043 2.043 0.0019
C16–H32 2.046 2.046 -0.0006

C[Si](C)(C)COC(=O)/C=C/F

Energy above the relaxed shape: 0.0428 hartree

24
positions, forces
C -1.703 -1.666 4.199 -0.0002 -0.0007 -0.0003
Si 1.005 -1.649 1.943 0.0004 0.0016 0.0008
C 0.171 -3.435 -0.974 -0.0002 -0.0003 0.0003
C 3.903 -2.971 3.460 -0.0004 -0.0006 0.0001
C 1.716 1.757 1.105 -0.0036 0.0008 -0.0016
O -0.451 2.940 -0.090 -0.0077 0.0044 0.0291
C -0.482 2.893 -2.620 -0.2415 0.1313 0.1808
O 0.969 2.102 -3.762 0.2658 -0.1449 -0.2117
C -2.815 4.081 -3.577 -0.0138 0.0071 0.0026
C -3.208 4.112 -6.054 0.0010 -0.0001 0.0039
F -5.280 5.138 -7.045 -0.0010 0.0005 -0.0016
H -1.236 -0.667 5.940 0.0001 0.0001 0.0002
H -3.347 -0.745 3.365 0.0000 0.0001 0.0000
H -2.244 -3.592 4.700 0.0001 0.0002 0.0000
H -0.214 -5.411 -0.519 0.0001 0.0004 -0.0004
H -1.515 -2.659 -1.870 -0.0004 0.0001 0.0001
H 1.695 -3.368 -2.355 0.0004 -0.0003 -0.0002
H 5.513 -2.933 2.175 0.0000 0.0000 -0.0001
H 4.412 -1.909 5.153 0.0000 0.0000 -0.0001
H 3.593 -4.930 4.023 0.0003 0.0000 0.0001
H 2.061 2.879 2.798 0.0008 -0.0004 -0.0003
H 3.348 1.923 -0.139 0.0013 0.0001 0.0003
H -4.153 4.878 -2.263 -0.0012 0.0005 -0.0015
H -1.927 3.338 -7.441 -0.0003 0.0000 -0.0006

Bond to hydrogen, length, relaxed length, force on H away from its neighbour:
C1–H12 2.061 2.061 0.0002
C1–H13 2.061 2.061 0.0000
C1–H14 2.062 2.062 -0.0002
C3–H15 2.064 2.064 -0.0005
C3–H16 2.061 2.061 0.0003
C3–H17 2.058 2.058 0.0004
C4–H18 2.060 2.060 0.0001
C4–H19 2.062 2.062 -0.0001
C4–H20 2.062 2.062 0.0000
C5–H21 2.060 2.060 -0.0003
C5–H22 2.059 2.059 0.0009
C9–H23 2.038 2.038 0.0000
C10–H24 2.041 2.041 0.0002

CP(C)C(=O)C(=O)C=O

Energy above the relaxed shape: 0.0079 hartree

16
positions, forces
C 1.869 2.639 -3.133 0.0269 -0.0313 -0.0091
P 2.184 1.665 0.128 0.0079 -0.0062 0.0024
C -0.710 2.936 1.507 -0.0260 -0.0353 0.0141
C 1.249 -1.702 -0.298 -0.0019 -0.0129 -0.0171
O 1.647 -2.982 -2.204 -0.0025 0.0181 0.0237
C 0.023 -3.079 1.965 0.0028 0.0112 -0.0176
O 0.825 -2.896 4.080 0.0004 -0.0030 0.0076
C -2.392 -4.551 1.376 0.0303 -0.0143 0.0400
O -3.805 -3.924 -0.214 -0.0294 0.0151 -0.0366
H 3.292 1.634 -4.313 -0.0102 0.0026 0.0101
H 2.315 4.552 -3.339 0.0035 0.0324 0.0006
H 0.058 2.238 -3.867 -0.0216 -0.0034 -0.0089
H -0.686 4.949 1.513 0.0033 0.0148 0.0013
H -0.897 2.214 3.499 0.0037 0.0106 -0.0179
H -2.450 2.292 0.490 0.0141 0.0062 0.0054
H -2.770 -6.075 2.729 -0.0014 -0.0046 0.0020

Bond to hydrogen, length, relaxed length, force on H away from its neighbour:
C1–H10 2.104 2.056 -0.0138
C1–H11 1.975 2.057 0.0321
C1–H12 1.995 2.057 0.0236
C3–H13 2.013 2.058 0.0148
C3–H14 2.127 2.057 -0.0207
C3–H15 2.116 2.060 -0.0161
C8–H16 2.073 2.080 0.0049

CC(=O)NC[C@H](C#N)c1ccc(C)cc1

Energy above the relaxed shape: 0.0743 hartree

29
positions, forces
C 0.038 4.825 8.460 0.0707 -0.0959 0.0075
C 0.308 2.907 6.301 0.0177 0.0123 0.0259
O 2.284 1.844 5.936 0.0373 -0.0180 -0.0049
N -1.660 2.393 4.882 -0.0865 0.0000 -0.0500
C -1.637 0.623 2.604 0.0213 0.0616 0.0223
C 0.003 1.909 0.438 -0.0890 -0.0622 -0.0355
C -1.480 4.049 -0.369 0.0982 -0.1328 0.0451
N -2.504 5.748 -0.924 -0.0967 0.1503 -0.0504
C 0.165 -0.150 -1.807 0.0597 0.0388 0.1045
C 2.150 -1.876 -1.371 -0.0075 -0.0169 -0.0266
C 2.470 -3.789 -3.155 -0.0202 0.0279 -0.0147
C 0.879 -3.798 -5.374 0.0318 -0.0213 0.0389
C 1.130 -5.894 -7.259 0.0267 0.0032 -0.0145
C -0.976 -2.014 -5.529 -0.0189 -0.0184 -0.0385
C -1.379 -0.187 -3.761 -0.0232 0.0107 -0.0177
H -1.646 5.530 8.285 -0.0989 0.0442 0.0089
H 1.394 6.186 8.063 0.0275 0.0252 0.0022
H 0.477 3.667 10.251 -0.0108 0.0273 -0.0263
H -3.268 3.478 4.977 0.0173 -0.0068 0.0052
H -0.657 -0.837 3.394 0.0300 -0.0487 0.0073
H -3.526 -0.039 2.112 0.0023 0.0122 -0.0033
H 1.725 2.460 1.109 0.0462 0.0103 0.0185
H 3.446 -1.792 0.219 -0.0069 0.0054 0.0002
H 4.030 -5.029 -2.918 0.0074 -0.0144 -0.0029
H 0.493 -5.152 -9.097 -0.0031 -0.0126 0.0057
H 0.148 -7.597 -6.640 -0.0052 0.0032 -0.0052
H 3.164 -6.493 -7.541 -0.0210 0.0095 0.0055
H -2.241 -2.141 -7.131 -0.0003 0.0023 -0.0026
H -2.840 1.205 -3.924 -0.0058 0.0037 -0.0045

Bond to hydrogen, length, relaxed length, force on H away from its neighbour:
C1–H16 1.834 2.054 0.1070
C1–H17 1.962 2.056 0.0360
C1–H18 2.177 2.055 -0.0383
N4–H19 1.942 1.896 -0.0179
C5–H20 1.928 2.054 0.0551
C5–H21 2.061 2.057 -0.0052
C6–H22 1.929 2.062 0.0506
C10–H23 2.053 2.046 -0.0040
C11–H24 2.007 2.045 0.0143
C13–H25 2.082 2.056 -0.0086
C13–H26 2.061 2.061 -0.0017
C13–H27 2.139 2.057 -0.0234
C14–H28 2.045 2.045 0.0021
C15–H29 2.025 2.045 0.0071